Effects of one substituent, computed (isolated molecules, 298.15 K, machine-learned potential, ±0.4 kcal/mol):

Bond dissociation enthalpy:

substituent: molecule; product; bond dissociation enthalpy (kcal/mol)
aminomethyl: NCCCC(F)F; [CH2]CN + [CH2]C(F)F; 92.3
acetoxy: CC(=O)OCCC(F)F; [CH2]OC(C)=O + [CH2]C(F)F; 91.7
bromo: FC(F)CCBr; [CH2]C(F)F + [CH2]Br; 91.7
oxiranyl: FC(F)CCC1CO1; [CH2]C(F)F + [CH2]C1CO1; 90.0
cyano: N#CCCC(F)F; [CH2]C#N + [CH2]C(F)F; 84.6

substituent: molecule; product; bond dissociation enthalpy (kcal/mol)
amino: NCC(N)CF; [CH2]N + N[CH]CF; 75.3
methyl: CC(CN)CF; C[CH]CF + [CH2]N; 81.6
H: NCCCF; [CH2]N + [CH2]CF; 83.4
4-aminophenyl: NCC(CF)c1ccc(N)cc1; [CH2]N + Nc1ccc([CH]CF)cc1; 70.5
4-(trifluoromethyl)phenyl: NCC(CF)c1ccc(C(F)(F)F)cc1; [CH2]N + FC[CH]c1ccc(C(F)(F)F)cc1; 72.0

Hydrolysis of the C(=O)-N bond with O:

substituent: molecule; product; reaction enthalpy (kcal/mol)
benzyl: [N-]=[N+]=NCC(=O)NCCc1ccccc1; NCCc1ccccc1 + [N-]=[N+]=NCC(=O)O; 9.1
acetoxy: CC(=O)OCNC(=O)CN=[N+]=[N-]; CC(=O)OCN + [N-]=[N+]=NCC(=O)O; 6.6
mercapto: [N-]=[N+]=NCC(=O)NCS; NCS + [N-]=[N+]=NCC(=O)O; 7.5
formyl: [N-]=[N+]=NCC(=O)NCC=O; NCC=O + [N-]=[N+]=NCC(=O)O; 8.2
H: CNC(=O)CN=[N+]=[N-]; CN + [N-]=[N+]=NCC(=O)O; 9.0